# Calculated proton affinities of CC(=O)OCSCCl (gas phase, 298.15 K, ±0.5 kcal/mol)

ion formed	atom	proton affinity (kcal/mol)
CC(=[OH+])OCSCCl	O	197.3
CC(=O)OC[SH+]CCl	S	189.7
CC(=O)[OH+]CSCCl	O	184.1